Tautomeric equilibria, computed (gas phase, 298.15 K, ±2 kJ/mol)

tautomer A	tautomer B	ΔH (A to B) (kJ/mol)	ΔG (A to B) (kJ/mol)
O=[N+]([O-])c1ccc(C(O)=CC=C(O)F)cc1	O=C(F)CCC(=O)c1ccc([N+](=O)[O-])cc1	-119	-122
O=C(F)CC=C(O)c1ccc([N+](=O)[O-])cc1	O=C(F)CCC(=O)c1ccc([N+](=O)[O-])cc1	-44	-45
O=C(CC=C(O)F)c1ccc([N+](=O)[O-])cc1	O=C(F)CCC(=O)c1ccc([N+](=O)[O-])cc1	-90	-94
C=C(O)N=c1[nH]cn[nH]1	CC(=O)Nc1nnc[nH]1	-120	-121
CC(O)=Nc1ncn[nH]1	CC(=O)Nc1nnc[nH]1	5	2
CC(=O)Nc1nc[nH]n1	CC(=O)Nc1nnc[nH]1	5	4
C=C(O)OC(C)Cc1ccc(Cl)cc1	CC(=O)OC(C)Cc1ccc(Cl)cc1	-112	-115
NCC1=C(O)OC(N)C1	NCC1CC(N)OC1=O	-95	-94